**Geometry and vibrations (computed, gas phase, Å, at the energy minimum)**

O=C(N[C@H]1CCS[C@@H](C(F)(F)F)N1)C1CCCCC1, C12H19F3N2OS:

Harmonic vibrations (cm^-1): 12, 26, 41, 53, 63, 94, 116, 142, 167, 202, 219, 234, 246, 269, 290, 318, 345, 353, 372, 391, 434, 439, 466, 499, 512, 518, 539, 566, 646, 693, 712, 748, 761, 776, 802, 814, 860, 872, 878, 880, 909, 910, 946, 950, 976, 1028, 1047, 1054, 1065, 1070, 1094, 1116, 1124, 1146, 1153, 1156, 1180, 1197, 1210, 1220, 1224, 1249, 1275, 1283, 1290, 1305, 1306, 1324, 1326, 1336, 1357, 1370, 1377, 1383, 1389, 1392, 1405, 1410, 1424, 1474, 1480, 1489, 1492, 1494, 1499, 1504, 1512, 1542, 1737, 2976, 2989, 3011, 3016, 3017, 3026, 3028, 3039, 3042, 3046, 3074, 3078, 3078, 3083, 3093, 3094, 3118, 3471, 3623
Zero-point energy: 828.2 kJ/mol
Entropy at 298.15 K (vibrations below 60 cm^-1 counted as 60): 578.5 J/(mol K)
Rotational constants (GHz): 0.654, 0.153, 0.136

38
O=C(N[C@H]1CCS[C@@H](C(F)(F)F)N1)C1CCCCC1 C12H19F3N2OS
O -0.775 0.196 -1.446
C -0.303 -0.530 -0.585
N -0.762 -0.498 0.701
C -1.674 0.537 1.117
C -2.204 0.225 2.503
C -3.207 1.268 2.966
S -2.465 2.910 3.079
C -1.863 2.938 1.371
C -1.115 4.238 1.130
F -0.623 4.257 -0.117
F -0.096 4.413 1.964
F -1.930 5.287 1.254
N -0.977 1.825 1.092
C 0.838 -1.485 -0.855
C 0.639 -2.208 -2.184
C 1.829 -3.107 -2.502
C 3.133 -2.317 -2.507
C 3.336 -1.591 -1.182
C 2.149 -0.687 -0.866
H -0.199 -0.936 1.411
H -2.505 0.535 0.399
H -1.368 0.184 3.204
H -2.684 -0.755 2.471
H -3.573 1.044 3.967
H -4.067 1.304 2.295
H -2.739 2.966 0.707
H -0.627 1.938 0.144
H 0.885 -2.224 -0.048
H 0.518 -1.454 -2.964
H -0.284 -2.789 -2.157
H 1.677 -3.594 -3.466
H 1.894 -3.903 -1.753
H 3.105 -1.583 -3.317
H 3.976 -2.980 -2.706
H 3.451 -2.328 -0.381
H 4.253 -1.002 -1.205
H 2.293 -0.185 0.093
H 2.064 0.091 -1.628

O=C(N[C@H]1CCS[C@H]([C@H](S)c2nncs2)C1)C1CCC1, C13H19N3OS3:

Harmonic vibrations (cm^-1): 15, 31, 38, 42, 49, 77, 84, 107, 117, 157, 174, 201, 203, 227, 254, 290, 303, 327, 337, 353, 401, 410, 416, 440, 467, 489, 564, 585, 614, 634, 648, 678, 689, 723, 729, 738, 784, 804, 807, 818, 825, 850, 882, 912, 916, 942, 944, 956, 962, 976, 982, 1020, 1043, 1052, 1059, 1068, 1095, 1115, 1125, 1154, 1170, 1201, 1213, 1218, 1232, 1238, 1249, 1250, 1258, 1260, 1264, 1277, 1280, 1284, 1287, 1327, 1331, 1342, 1369, 1391, 1409, 1432, 1444, 1479, 1480, 1484, 1491, 1498, 1506, 1516, 1543, 1714, 2632, 3021, 3044, 3048, 3054, 3059, 3061, 3070, 3072, 3076, 3076, 3109, 3110, 3113, 3124, 3136, 3145, 3244, 3643
Zero-point energy: 825.3 kJ/mol
Entropy at 298.15 K (vibrations below 60 cm^-1 counted as 60): 612.7 J/(mol K)
Rotational constants (GHz): 0.572, 0.128, 0.113

39
O=C(N[C@H]1CCS[C@H]([C@H](S)c2nncs2)C1)C1CCC1 C13H19N3OS3
O 1.319 -1.078 1.059
C 1.321 -0.009 1.658
N 0.415 0.961 1.383
C -0.573 0.779 0.336
C -1.736 1.739 0.529
C -2.844 1.486 -0.486
S -2.303 1.680 -2.202
C -0.874 0.554 -2.173
C -1.320 -0.918 -2.128
S 0.085 -2.091 -2.137
C -2.202 -1.271 -3.279
N -3.415 -1.712 -3.123
N -4.046 -1.962 -4.311
C -3.285 -1.702 -5.330
S -1.717 -1.128 -4.930
C 0.071 0.935 -1.040
C 2.320 0.289 2.742
C 2.450 -0.766 3.868
C 3.980 -0.572 3.820
C 3.807 0.020 2.405
H 0.480 1.843 1.860
H -0.935 -0.246 0.446
H -1.380 2.768 0.428
H -2.142 1.618 1.537
H -3.273 0.492 -0.350
H -3.651 2.206 -0.362
H -0.370 0.728 -3.127
H -1.917 -1.116 -1.241
H 0.528 -1.813 -0.898
H -3.606 -1.839 -6.350
H 0.373 1.975 -1.173
H 0.967 0.316 -1.085
H 2.181 1.291 3.153
H 1.931 -0.567 4.802
H 2.162 -1.742 3.482
H 4.605 -1.454 3.925
H 4.308 0.185 4.531
H 4.418 0.873 2.121
H 3.868 -0.753 1.643

O=C(N[C@H]1CCS[C@@H]([C@H](S)c2nncs2)C1)C1CCC1, C13H19N3OS3:

Harmonic vibrations (cm^-1): 13, 24, 28, 32, 44, 66, 73, 106, 130, 157, 175, 187, 205, 215, 234, 245, 250, 270, 310, 352, 360, 402, 417, 442, 471, 503, 547, 587, 606, 622, 642, 651, 705, 717, 719, 740, 774, 803, 806, 813, 828, 858, 900, 916, 917, 926, 941, 956, 960, 973, 1018, 1043, 1050, 1058, 1062, 1074, 1091, 1112, 1131, 1154, 1160, 1208, 1211, 1212, 1238, 1245, 1248, 1255, 1258, 1264, 1266, 1275, 1283, 1286, 1297, 1309, 1326, 1342, 1366, 1395, 1401, 1422, 1439, 1474, 1478, 1481, 1482, 1491, 1492, 1516, 1543, 1735, 2680, 3021, 3032, 3042, 3046, 3052, 3058, 3058, 3068, 3071, 3075, 3077, 3090, 3113, 3122, 3135, 3144, 3242, 3639
Zero-point energy: 822.9 kJ/mol
Entropy at 298.15 K (vibrations below 60 cm^-1 counted as 60): 622.4 J/(mol K)
Rotational constants (GHz): 0.588, 0.107, 0.103

39
O=C(N[C@H]1CCS[C@@H]([C@H](S)c2nncs2)C1)C1CCC1 C13H19N3OS3
O -0.565 -1.496 -1.909
C 0.589 -1.113 -2.023
N 1.301 -0.644 -0.965
C 0.715 -0.517 0.356
C 1.818 -0.582 1.402
C 1.267 -0.531 2.818
S 0.377 1.001 3.170
C -0.815 0.891 1.800
C -1.775 2.087 1.859
S -0.996 3.703 1.577
C -2.597 2.038 3.120
N -3.307 0.991 3.422
N -3.963 1.119 4.615
C -3.719 2.267 5.175
S -2.675 3.299 4.289
C -0.117 0.760 0.456
C 1.327 -1.180 -3.334
C 1.542 -2.601 -3.920
C 1.222 -2.028 -5.316
C 0.526 -0.844 -4.611
H 2.213 -0.256 -1.130
H 0.048 -1.373 0.480
H 2.377 -1.511 1.267
H 2.511 0.252 1.257
H 2.070 -0.576 3.551
H 0.598 -1.374 3.001
H -1.433 0.009 1.987
H -2.464 1.980 1.018
H 0.028 3.521 2.423
H -4.149 2.552 6.122
H -0.870 0.733 -0.336
H 0.524 1.628 0.286
H 2.268 -0.629 -3.296
H 2.509 -3.070 -3.758
H 0.747 -3.259 -3.572
H 0.627 -2.639 -5.990
H 2.127 -1.708 -5.829
H 0.644 0.152 -5.031
H -0.528 -1.051 -4.433

O=C(N[C@H]1CCS[C@H](S)C1)[C@H]1C[C@H](COc2ccns2)CCN1, C15H23N3O2S3:

Harmonic vibrations (cm^-1): 14, 26, 28, 43, 50, 59, 69, 108, 110, 133, 166, 178, 192, 231, 236, 244, 255, 260, 290, 291, 308, 334, 371, 381, 412, 422, 450, 463, 495, 525, 534, 549, 571, 577, 593, 603, 615, 638, 685, 701, 754, 765, 771, 795, 797, 803, 817, 831, 832, 852, 880, 899, 916, 919, 936, 944, 960, 984, 997, 1001, 1023, 1032, 1055, 1064, 1072, 1116, 1122, 1123, 1135, 1152, 1165, 1170, 1223, 1227, 1232, 1236, 1249, 1254, 1266, 1271, 1277, 1291, 1302, 1309, 1322, 1326, 1330, 1344, 1352, 1361, 1375, 1384, 1387, 1399, 1404, 1408, 1427, 1472, 1474, 1480, 1487, 1491, 1497, 1499, 1500, 1509, 1550, 1571, 1720, 2692, 3010, 3021, 3034, 3038, 3039, 3039, 3047, 3054, 3057, 3065, 3068, 3083, 3089, 3099, 3102, 3108, 3116, 3118, 3200, 3232, 3538, 3588
Zero-point energy: 996.1 kJ/mol
Entropy at 298.15 K (vibrations below 60 cm^-1 counted as 60): 656.0 J/(mol K)
Rotational constants (GHz): 0.268, 0.172, 0.126

46
O=C(N[C@H]1CCS[C@H](S)C1)[C@H]1C[C@H](COc2ccns2)CCN1 C15H23N3O2S3
O 0.546 -0.958 -2.187
C 0.763 -1.465 -1.093
N -0.166 -2.142 -0.396
C -1.524 -2.312 -0.888
C -2.269 -3.345 -0.030
C -3.182 -2.710 1.016
S -2.416 -1.297 1.840
C -2.213 -0.210 0.388
S -3.318 1.231 0.394
C -2.276 -0.978 -0.929
C 2.148 -1.389 -0.438
C 2.783 -0.039 -0.767
C 2.092 1.058 0.033
C 2.629 2.420 -0.356
O 1.980 3.483 0.351
C 0.725 3.760 -0.030
C -0.059 3.267 -1.044
C -1.318 3.919 -1.020
N -1.519 4.827 -0.089
S -0.158 4.949 0.842
C 2.239 0.763 1.520
C 1.612 -0.590 1.833
N 2.084 -1.696 0.991
H 0.109 -2.485 0.512
H -1.446 -2.674 -1.914
H -2.875 -3.977 -0.682
H -1.545 -3.997 0.459
H -3.422 -3.415 1.809
H -4.127 -2.391 0.575
H -1.223 0.237 0.494
H -4.456 0.527 0.375
H -1.855 -0.346 -1.709
H -3.317 -1.172 -1.196
H 2.729 -2.185 -0.910
H 2.696 0.139 -1.838
H 3.845 -0.070 -0.506
H 1.026 1.033 -0.217
H 3.680 2.511 -0.084
H 2.529 2.587 -1.431
H 0.222 2.505 -1.754
H -2.122 3.709 -1.712
H 1.755 1.537 2.117
H 3.302 0.760 1.784
H 1.785 -0.873 2.871
H 0.528 -0.514 1.711
H 2.998 -1.992 1.304

O=C(N[C@H]1CCS[C@@H](S)C1)[C@H]1C[C@H](COc2ccns2)CCN1, C15H23N3O2S3:

Harmonic vibrations (cm^-1): 11, 13, 22, 34, 42, 55, 75, 85, 101, 112, 156, 168, 187, 207, 218, 236, 253, 262, 289, 302, 312, 328, 346, 360, 400, 420, 432, 462, 482, 509, 535, 546, 559, 572, 578, 612, 627, 671, 696, 709, 755, 769, 771, 784, 790, 810, 830, 832, 841, 868, 888, 916, 930, 932, 937, 948, 971, 1002, 1009, 1030, 1039, 1058, 1067, 1072, 1086, 1103, 1120, 1125, 1146, 1155, 1160, 1174, 1203, 1223, 1227, 1234, 1242, 1259, 1271, 1277, 1286, 1293, 1296, 1316, 1324, 1336, 1343, 1349, 1356, 1364, 1374, 1387, 1392, 1394, 1415, 1415, 1433, 1472, 1476, 1478, 1482, 1489, 1491, 1493, 1508, 1524, 1552, 1574, 1737, 2691, 2967, 2989, 3020, 3033, 3037, 3042, 3045, 3046, 3047, 3047, 3060, 3081, 3090, 3091, 3091, 3102, 3110, 3130, 3197, 3243, 3502, 3588
Zero-point energy: 995.5 kJ/mol
Entropy at 298.15 K (vibrations below 60 cm^-1 counted as 60): 667.7 J/(mol K)
Rotational constants (GHz): 0.567, 0.057, 0.055

46
O=C(N[C@H]1CCS[C@@H](S)C1)[C@H]1C[C@H](COc2ccns2)CCN1 C15H23N3O2S3
O -1.159 -1.130 -1.977
C -0.829 -1.006 -0.807
N -1.701 -1.025 0.224
C -3.126 -1.192 0.016
C -3.491 -2.668 -0.097
C -4.966 -2.861 -0.406
S -6.045 -2.199 0.888
C -5.385 -0.515 0.944
S -6.267 0.403 2.227
C -3.876 -0.483 1.137
C 0.620 -0.757 -0.419
C 0.901 0.739 -0.585
C 2.318 1.122 -0.156
C 3.327 0.655 -1.196
O 4.677 0.942 -0.815
C 5.070 2.217 -0.939
C 4.461 3.317 -1.488
C 5.327 4.434 -1.381
N 6.496 4.248 -0.806
S 6.621 2.664 -0.349
C 2.608 0.565 1.238
C 2.283 -0.915 1.334
N 0.885 -1.149 0.964
H -1.319 -0.903 1.149
H -3.359 -0.710 -0.938
H -3.239 -3.173 0.839
H -2.891 -3.107 -0.896
H -5.217 -3.918 -0.477
H -5.223 -2.394 -1.358
H -5.653 -0.003 0.016
H -5.874 -0.380 3.241
H -3.639 -0.955 2.096
H -3.553 0.559 1.187
H 1.221 -1.327 -1.138
H 0.710 1.017 -1.623
H 0.188 1.282 0.040
H 2.376 2.211 -0.107
H 3.310 -0.425 -1.319
H 3.118 1.108 -2.168
H 3.480 3.342 -1.934
H 5.086 5.426 -1.738
H 3.653 0.732 1.500
H 1.993 1.102 1.962
H 2.969 -1.490 0.697
H 2.426 -1.261 2.357
H 0.686 -2.137 1.064